## Bond dissociation enthalpy by substituent, calculated (gas phase, 298.15 K, ±0.02 eV)

substituent,molecule,product,bond dissociation enthalpy (eV)
vinyl,C=CCC(=O)N(C)Cc1ccc(N)cc1,[CH2]C=C + CN([C]=O)Cc1ccc(N)cc1,3.059
mercapto,CN(Cc1ccc(N)cc1)C(=O)CS,CN([C]=O)Cc1ccc(N)cc1 + [CH2]S,3.392
amino,CN(Cc1ccc(N)cc1)C(=O)CN,CN([C]=O)Cc1ccc(N)cc1 + [CH2]N,3.407
chloro,CN(Cc1ccc(N)cc1)C(=O)CCl,CN([C]=O)Cc1ccc(N)cc1 + [CH2]Cl,3.518
nitro,CN(Cc1ccc(N)cc1)C(=O)C[N+](=O)[O-],CN([C]=O)Cc1ccc(N)cc1 + [CH2][N+](=O)[O-],3.566
ethyl,CCCC(=O)N(C)Cc1ccc(N)cc1,[CH2]CC + CN([C]=O)Cc1ccc(N)cc1,3.692
H,CC(=O)N(C)Cc1ccc(N)cc1,[CH3] + CN([C]=O)Cc1ccc(N)cc1,3.723

substituent,molecule,product,bond dissociation enthalpy (eV)
H,CC(=O)NC[SiH3],CC(=O)[N]C[SiH3] + [H],4.429
acetoxy,CC(=O)OCC(=O)NC[SiH3],CC(=O)OCC(=O)[N]C[SiH3] + [H],4.445
2-thienyl,O=C(Cc1cccs1)NC[SiH3],O=C(Cc1cccs1)[N]C[SiH3] + [H],4.450
mercapto,O=C(CS)NC[SiH3],O=C(CS)[N]C[SiH3] + [H],4.484
bromo,O=C(CBr)NC[SiH3],O=C(CBr)[N]C[SiH3] + [H],4.512
formyl,O=CCC(=O)NC[SiH3],O=CCC(=O)[N]C[SiH3] + [H],4.543

substituent,molecule,product,bond dissociation enthalpy (eV)
cyclopropyl,NC(=O)c1ccncc1C1CC1,NC(=O)c1c[c]ncc1C1CC1 + [H],4.656
benzyl,NC(=O)c1ccncc1Cc1ccccc1,NC(=O)c1c[c]ncc1Cc1ccccc1 + [H],4.662
H,NC(=O)c1ccncc1,NC(=O)c1c[c]ncc1 + [H],4.662
tert-butyl,CC(C)(C)c1cnccc1C(N)=O,CC(C)(C)c1cn[c]cc1C(N)=O + [H],4.665
ethyl,CCc1cnccc1C(N)=O,CCc1cn[c]cc1C(N)=O + [H],4.673
methylsulfonyl,CS(=O)(=O)c1cnccc1C(N)=O,CS(=O)(=O)c1cn[c]cc1C(N)=O + [H],4.673
aminomethyl,NCc1cnccc1C(N)=O,NCc1cn[c]cc1C(N)=O + [H],4.686
acetamido,CC(=O)Nc1cnccc1C(N)=O,CC(=O)Nc1cn[c]cc1C(N)=O + [H],4.692
acetyl,CC(=O)c1cnccc1C(N)=O,CC(=O)c1cn[c]cc1C(N)=O + [H],4.697
trifluoromethyl,NC(=O)c1ccncc1C(F)(F)F,NC(=O)c1c[c]ncc1C(F)(F)F + [H],4.697
carbamoyl,NC(=O)c1ccncc1C(N)=O,NC(=O)c1c[c]ncc1C(N)=O + [H],4.697
carboxy,NC(=O)c1ccncc1C(=O)O,NC(=O)c1c[c]ncc1C(=O)O + [H],4.699
mercapto,NC(=O)c1ccncc1S,NC(=O)c1c[c]ncc1S + [H],4.699
dimethylamino,CN(C)c1cnccc1C(N)=O,CN(C)c1cn[c]cc1C(N)=O + [H],4.699
nitro,NC(=O)c1ccncc1[N+](=O)[O-],NC(=O)c1c[c]ncc1[N+](=O)[O-] + [H],4.702
ethynyl,C#Cc1cnccc1C(N)=O,C#Cc1cn[c]cc1C(N)=O + [H],4.708
bromo,NC(=O)c1ccncc1Br,NC(=O)c1c[c]ncc1Br + [H],4.720
chloro,NC(=O)c1ccncc1Cl,NC(=O)c1c[c]ncc1Cl + [H],4.726
hydroxy,NC(=O)c1ccncc1O,NC(=O)c1c[c]ncc1O + [H],4.729
amino,NC(=O)c1ccncc1N,NC(=O)c1c[c]ncc1N + [H],4.731